**Reaction enthalpies from bond strengths, calculated (isolated molecules, 298.15 K, bond dissociation enthalpies in kJ/mol, machine-learned potential, ±2 kJ/mol)**

O=C(OCBr)c1cccc(Cc2ccccc2)c1 + N → Nc1ccccc1 + Cc1cccc(C(=O)OCBr)c1; broken C-C in O=C(OCBr)c1cccc(Cc2ccccc2)c1 380.7, N-H in N 448.6; formed C-N in Nc1ccccc1 434.9, C-H in Cc1cccc(C(=O)OCBr)c1 376.8; ΔH 829.3 - 811.7 = 17.6 kJ/mol

CC(=C=O)N(C)C + Cl → CCl + CN(C)C=C=O; broken C-C in CC(=C=O)N(C)C 302.1, Cl-H in Cl 431.1; formed C-Cl in CCl 349.7, C-H in CN(C)C=C=O 342.4; ΔH 733.2 - 692.1 = 41.1 kJ/mol